Isomers of C14H16N2O3S, computed (isolated molecules, 298.15 K, ±0.9 kcal/mol)

isomer: relative enthalpy (kcal/mol)
CC(=O)c1cc(N(C)C)cc2cc(S(N)(=O)=O)ccc12: 0.0
O=S(=O)(N[C@@H]1CCCOC1)c1cc2ccccc2cn1: 3.9
O=[N+]([O-])C#C[C@@H]1SC[C@@H](CNc2ccccc2)C[C@H]1O: 113.6